Conformers (calculated, gas phase, atoms numbered as in the SMILES, hydrogens last, from a machine-learned potential, ±0.1 kcal/mol)

C=C/C=N\OC(=O)CBr:

conformer,shape,ΔE (kcal/mol)
1,C1-C2-C3-N4 -178°; C3-N4-O5-C6 -176°; N4-O5-C6-O7 -174°; O5-C6-C8-Br9 76°,0.00
2,C1-C2-C3-N4 -180°; C3-N4-O5-C6 -180°; N4-O5-C6-O7 179°; O5-C6-C8-Br9 -180°,0.40
3,C1-C2-C3-N4 -180°; C3-N4-O5-C6 179°; N4-O5-C6-O7 0°; O5-C6-C8-Br9 -179°,1.39
4,C1-C2-C3-N4 -2°; C3-N4-O5-C6 -173°; N4-O5-C6-O7 -173°; O5-C6-C8-Br9 75°,2.98
5,C1-C2-C3-N4 15°; C3-N4-O5-C6 -175°; N4-O5-C6-O7 1°; O5-C6-C8-Br9 -66°,3.44

C#CC/C=C\C(=C)CO:

conformer,shape,ΔE (kcal/mol)
1,C2-C3-C4-C5 90°; C4-C5-C6-C7 -178°; C5-C6-C8-O9 71°; C6-C8-O9-H19 52°,0.00
2,C2-C3-C4-C5 100°; C4-C5-C6-C7 -42°; C5-C6-C8-O9 61°; C6-C8-O9-H19 59°,0.24
3,C2-C3-C4-C5 -101°; C4-C5-C6-C7 40°; C5-C6-C8-O9 58°; C6-C8-O9-H19 56°,0.35
4,C2-C3-C4-C5 138°; C4-C5-C6-C7 46°; C5-C6-C8-O9 -171°; C6-C8-O9-H19 61°,0.60

C=C(C)[C@@H]1C[C@@H]2CCC[C@H]1C2:

conformer,shape,ΔE (kcal/mol)
1,C1-C2-C4-C5 2°; C5 on C6 axial; C4 on C10 axial,0.00
2,C1-C2-C4-C5 149°; C5 on C6 axial; C4 on C10 axial,1.99
3,C1-C2-C4-C5 -10°,4.89
4,C1-C2-C4-C5 134°,6.17

COC/N=C/C=C\O:

conformer,shape,ΔE (kcal/mol)
1,C1-O2-C3-N4 81°; O2-C3-N4-C5 13°; N4-C5-C6-C7 0°; C6-C7-O8-H17 0°; hydrogen bond O8-H···N4 1.73 Å,0.00
2,C1-O2-C3-N4 -178°; O2-C3-N4-C5 0°; N4-C5-C6-C7 0°; C6-C7-O8-H17 0°; hydrogen bond O8-H···N4 1.74 Å,0.30
3,C1-O2-C3-N4 69°; O2-C3-N4-C5 117°; N4-C5-C6-C7 0°; C6-C7-O8-H17 0°; hydrogen bond O8-H···N4 1.71 Å,0.38

COC/N=C\C=C/O:

conformer,shape,ΔE (kcal/mol)
1,C1-O2-C3-N4 63°; O2-C3-N4-C5 93°; N4-C5-C6-C7 -46°; C6-C7-O8-H17 8°; hydrogen bond O8-H···O2 1.71 Å,0.00
2,C1-O2-C3-N4 172°; O2-C3-N4-C5 95°; N4-C5-C6-C7 -46°; C6-C7-O8-H17 6°; hydrogen bond O8-H···O2 1.72 Å,1.35
3,C1-O2-C3-N4 -66°; O2-C3-N4-C5 -174°; N4-C5-C6-C7 180°; C6-C7-O8-H17 0°,2.34
4,C1-O2-C3-N4 65°; O2-C3-N4-C5 175°; N4-C5-C6-C7 179°; C6-C7-O8-H17 180°,2.72
5,C1-O2-C3-N4 66°; O2-C3-N4-C5 63°; N4-C5-C6-C7 174°; C6-C7-O8-H17 -1°,3.40

O=Cc1cc([N+](=O)[O-])ccn1:

conformer,shape,ΔE (kcal/mol)
1,O1-C2-C3-C4 0°; C4-C5-N6-O7 1°,0.00
2,O1-C2-C3-C4 180°; C4-C5-N6-O7 180°,4.05